Reaction thermochemistry (computed, isolated molecules, 298.15 K, ±0.6 kcal/mol):

| reaction | type | ΔH (kcal/mol) | Gibbs energy of reaction (kcal/mol) |
| --- | --- | --- | --- |
| CC(=O)NC(C)=S + ClCl (chlorine) -> CC(=S)NC(=O)CCl + Cl (hydrogen chloride) | chlorination of a saturated carbon | -25.1 | -24.1 |
| CC(=O)NC(C)=S + ClCl (chlorine) -> CC(=O)NC(=S)CCl + Cl (hydrogen chloride) | chlorination of a saturated carbon | -23.9 | -23.2 |
| CC(C)(C)C1CCCC(OP(=O)(O)O)C1 + C (methane) -> CC (ethane) + CC(C)C1CCCC(OP(=O)(O)O)C1 | exchange of groups with methane | 4.1 | 2.6 |
| CC(C)(C)C1CCCC(OP(=O)(O)O)C1 + ClCl (chlorine) -> CC(C)(C)C1CCCC(OP(=O)(O)O)C1Cl + Cl (hydrogen chloride) | chlorination of a saturated carbon | -29.7 | -27.8 |
| CNS(=O)(=O)CF + ClCl (chlorine) -> CNS(=O)(=O)C(F)Cl + Cl (hydrogen chloride) | chlorination of a saturated carbon | -27.2 | -26.4 |
| CNS(=O)(=O)CF + ClCl (chlorine) -> O=S(=O)(CF)NCCl + Cl (hydrogen chloride) | chlorination of a saturated carbon | -30.0 | -29.1 |